# Enthalpies of isomers (computed, gas phase, 298.15 K)

## C9H7F3O (±0.02 eV)

{"isomer": "C=Cc1cccc(O)c1C(F)(F)F", "enthalpy_above_the_lowest_of_these_ev": 0.297}
{"isomer": "O=C(CC(F)F)c1ccc(F)cc1", "enthalpy_above_the_lowest_of_these_ev": 0.081}
{"isomer": "Cc1cccc(C=O)c1C(F)(F)F", "enthalpy_above_the_lowest_of_these_ev": 0.000}
{"isomer": "FC(F)(F)[C@@H]1O[C@H]1c1ccccc1", "enthalpy_above_the_lowest_of_these_ev": 0.806}

## C5H7NO2S (±0.018 eV)

{"isomer": "OCc1csc(CO)n1", "enthalpy_above_the_lowest_of_these_ev": 0.000}
{"isomer": "COc1csc(OC)n1", "enthalpy_above_the_lowest_of_these_ev": 0.512}
{"isomer": "COc1nc(CO)cs1", "enthalpy_above_the_lowest_of_these_ev": 0.195}
{"isomer": "COc1cc(SC)no1", "enthalpy_above_the_lowest_of_these_ev": 1.559}

## C10H10S (±0.009 eV)

{"isomer": "CC#C/C(C)=C\\c1cccs1", "enthalpy_above_the_lowest_of_these_ev": 0.000}
{"isomer": "CC#C/C(C)=C/c1cccs1", "enthalpy_above_the_lowest_of_these_ev": 0.077}

## C12H14N2O (±0.011 eV)

{"isomer": "CC#CC/N=C(\\Cc1ccncc1)OC", "enthalpy_above_the_lowest_of_these_ev": 0.000}
{"isomer": "CC#CC/N=C(/Cc1ccncc1)OC", "enthalpy_above_the_lowest_of_these_ev": 0.181}

## C9H9NO (±0.009 eV)

{"isomer": "C#CC/C(=N\\C)c1ccco1", "enthalpy_above_the_lowest_of_these_ev": 0.000}
{"isomer": "C#CC/C(=N/C)c1ccco1", "enthalpy_above_the_lowest_of_these_ev": 0.002}

## C17H19NS (±0.013 eV)

{"isomer": "c1ccc2nc(CC[C@@H]3CC[C@H]4S[C@H]4C3)ccc2c1", "enthalpy_above_the_lowest_of_these_ev": 0.017}
{"isomer": "c1ccc2nc(CC[C@@H]3CC[C@@H]4S[C@H]4C3)ccc2c1", "enthalpy_above_the_lowest_of_these_ev": 1.246}
{"isomer": "c1ccc2nc(CC[C@@H]3CC[C@@H]4S[C@@H]4C3)ccc2c1", "enthalpy_above_the_lowest_of_these_ev": 0.000}
{"isomer": "c1ccc2nc(CC[C@@H]3CC[C@H]4S[C@@H]4C3)ccc2c1", "enthalpy_above_the_lowest_of_these_ev": 1.139}

## C7H12N4O2 (±0.01 eV)

{"isomer": "CN(C)/C(=N\\O)c1cnoc1CN", "enthalpy_above_the_lowest_of_these_ev": 0.109}
{"isomer": "CN(C)/C(=N/O)c1cnoc1CN", "enthalpy_above_the_lowest_of_these_ev": 0.000}

## C15H24N4O2 (±0.04 eV)

{"isomer": "NNc1onnc1CCC(=O)[C@@H]1CCCC[C@@H]2CCC[C@H]21", "enthalpy_above_the_lowest_of_these_ev": 1.248}
{"isomer": "COC(=O)[C@@]1(CCCc2nccnn2)CCCC[C@H](C)N1", "enthalpy_above_the_lowest_of_these_ev": 0.000}